## Deprotonation enthalpies (calculated, isolated molecules, 298.15 K, ±0.5 kcal/mol)

### CC1CNC1N(C)C

ion formed: atom | deprotonation enthalpy (kcal/mol)
CC1C[N-]C1N(C)C: N | 388.3

### CC1CNC1[N+](=O)[O-]

CC1CN[C-]1[N+](=O)[O-]: C | 360.7

### CC1CNC2NCCC12

CC1CNC2[N-]CCC12: N | 386.2
CC1C[N-]C2NCCC12: N | 387.9

### CC1CNCC(Cl)C1

CC1C[N-]CC(Cl)C1: N | 380.2

### CC1CNCC2CCC12

CC1C[N-]CC2CCC12: N | 390.2

### CC1CSC(C#N)C1

CC1CS[C-](C#N)C1: C | 364.5

### CC1CSC(CN)C1

CC1CSC(C[NH-])C1: N | 389.7

### CC1CSC1S(N)(=O)=O

CC1CSC1S([NH-])(=O)=O: N | 340.8
CC1CS[C-]1S(N)(=O)=O: C | 365.2

### CC1CSCC1C(N)=O

CC1CSCC1C([NH-])=O: N | 353.1
CC1CSC[C-]1C(N)=O: C | 367.5